**Conformers (computed, isolated molecules, atoms numbered as in the SMILES, hydrogens last, from a machine-learned potential, ±0.1 kcal/mol)**

O/N=C\c1cccc2cnoc12

conformer: shape | ΔE (kcal/mol)
- 1: H13-O1-N2-C3 180°; N2-C3-C4-C5 0° | 0.00
- 2: H13-O1-N2-C3 -178°; N2-C3-C4-C5 -132° | 2.52

O/N=C\[C@H]1CCC[C@H]1/C=C/c1ccccc1/C=N/O

- 1: H20-O1-N2-C3 170°; N2-C3-C4-C5 126°; C7-C8-C9-C10 141°; C9-C10-C11-C12 -33°; C15-C16-C17-N18 -42°; hydrogen bond O1-H···O19 2.12 Å | 0.00
- 2: H20-O1-N2-C3 -178°; N2-C3-C4-C5 166°; C7-C8-C9-C10 -122°; C9-C10-C11-C12 -136°; C15-C16-C17-N18 33° | 1.33
- 3: H20-O1-N2-C3 -178°; N2-C3-C4-C5 171°; C7-C8-C9-C10 -144°; C9-C10-C11-C12 -39°; C15-C16-C17-N18 -22° | 1.51
- 4: H20-O1-N2-C3 -178°; N2-C3-C4-C5 163°; C7-C8-C9-C10 9°; C9-C10-C11-C12 -33°; C15-C16-C17-N18 168° | 2.44
- 5: H20-O1-N2-C3 -179°; N2-C3-C4-C5 150°; C7-C8-C9-C10 -1°; C9-C10-C11-C12 39°; C15-C16-C17-N18 19° | 2.70

O/N=C/c1ccccc1CN[C@]12CCC[C@H]1O2

- 1: H18-O1-N2-C3 -169°; N2-C3-C4-C5 152°; C8-C9-C10-N11 -96°; C9-C10-N11-C12 -163°; C10-N11-C12-C13 -62°; hydrogen bond N11-H···N2 2.27 Å | 0.00
- 2: H18-O1-N2-C3 179°; N2-C3-C4-C5 -169°; C8-C9-C10-N11 -9°; C9-C10-N11-C12 178°; C10-N11-C12-C13 -68° | 1.31
- 3: H18-O1-N2-C3 -179°; N2-C3-C4-C5 163°; C8-C9-C10-N11 -101°; C9-C10-N11-C12 55°; C10-N11-C12-C13 -90°; hydrogen bond N11-H···N2 2.26 Å | 1.48
- 4: H18-O1-N2-C3 180°; N2-C3-C4-C5 -167°; C8-C9-C10-N11 104°; C9-C10-N11-C12 -53°; C10-N11-C12-C13 97°; hydrogen bond N11-H···N2 2.24 Å | 1.80
- 5: H18-O1-N2-C3 -180°; N2-C3-C4-C5 -14°; C8-C9-C10-N11 -84°; C9-C10-N11-C12 -82°; C10-N11-C12-C13 -72° | 2.27